**Conformers, calculated (gas phase, atoms numbered as in the SMILES, hydrogens last, machine-learned potential, ±0.4 kJ/mol)**

C=C[C@H](N/C=C/c1ccccc1)c1ccccc1

conformer: shape, ΔE (kJ/mol)
- 1: C1-C2-C3-N4 4°; C2-C3-N4-C5 84°; C3-N4-C5-C6 -19°; C5-C6-C7-C8 -19°; C2-C3-C13-C14 -131°, 0.0
- 2: C1-C2-C3-N4 6°; C2-C3-N4-C5 82°; C3-N4-C5-C6 -15°; C5-C6-C7-C8 -161°; C2-C3-C13-C14 -126°, 0.2
- 3: C1-C2-C3-N4 -118°; C2-C3-N4-C5 177°; C3-N4-C5-C6 -149°; C5-C6-C7-C8 -10°; C2-C3-C13-C14 78°, 3.8
- 4: C1-C2-C3-N4 -132°; C2-C3-N4-C5 78°; C3-N4-C5-C6 -12°; C5-C6-C7-C8 -160°; C2-C3-C13-C14 -106°, 3.9
- 5: C1-C2-C3-N4 -123°; C2-C3-N4-C5 64°; C3-N4-C5-C6 147°; C5-C6-C7-C8 -13°; C2-C3-C13-C14 77°, 4.0

C=C[C@H](N/C=C\c1ccccc1)c1ccccc1

- 1: C1-C2-C3-N4 -120°; C2-C3-N4-C5 175°; C3-N4-C5-C6 -153°; C5-C6-C7-C8 -33°; C2-C3-C13-C14 -96°, 0.0
- 2: C1-C2-C3-N4 -118°; C2-C3-N4-C5 176°; C3-N4-C5-C6 -152°; C5-C6-C7-C8 148°; C2-C3-C13-C14 -100°, 0.0
- 3: C1-C2-C3-N4 -122°; C2-C3-N4-C5 66°; C3-N4-C5-C6 153°; C5-C6-C7-C8 33°; C2-C3-C13-C14 -103°, 0.1
- 4: C1-C2-C3-N4 -5°; C2-C3-N4-C5 166°; C3-N4-C5-C6 148°; C5-C6-C7-C8 -145°; C2-C3-C13-C14 -131°, 2.2
- 5: C1-C2-C3-N4 -118°; C2-C3-N4-C5 176°; C3-N4-C5-C6 -149°; C5-C6-C7-C8 -138°; C2-C3-C13-C14 -95°, 4.8